# Calculated bond strengths (gas phase, 298.15 K, some bonds left out, ±1.9 kJ/mol)

## COC=C(C)O

{"bond": "C-O", "radicals_formed": "[CH3] + CC(O)=C[O]", "bond_dissociation_enthalpy_kj_per_mol": 202.8}
{"bond": "C-O", "radicals_formed": "C[O] + [CH]=C(C)O", "bond_dissociation_enthalpy_kj_per_mol": 417.6}
{"bond": "C-C", "radicals_formed": "COC=[C]O + [CH3]", "bond_dissociation_enthalpy_kj_per_mol": 438.3}
{"bond": "C-O", "radicals_formed": "C[C]=COC + [OH]", "bond_dissociation_enthalpy_kj_per_mol": 456.2}
{"bond": "C-H", "radicals_formed": "[CH2]OC=C(C)O + [H]", "bond_dissociation_enthalpy_kj_per_mol": 405.3}
{"bond": "C-H", "radicals_formed": "CO[C]=C(C)O + [H]", "bond_dissociation_enthalpy_kj_per_mol": 466.3}
{"bond": "C-H", "radicals_formed": "[CH2]C(O)=COC + [H]", "bond_dissociation_enthalpy_kj_per_mol": 364.4}

## COCC(C)=CCN

{"bond": "C-O", "radicals_formed": "[CH3] + CC(=CCN)C[O]", "bond_dissociation_enthalpy_kj_per_mol": 349.7}
{"bond": "C-O", "radicals_formed": "C[O] + [CH2]C(C)=CCN", "bond_dissociation_enthalpy_kj_per_mol": 298.9}
{"bond": "C-C", "radicals_formed": "[CH2]OC + C[C]=CCN", "bond_dissociation_enthalpy_kj_per_mol": 394.1}
{"bond": "C-C", "radicals_formed": "COC[C]=CCN + [CH3]", "bond_dissociation_enthalpy_kj_per_mol": 418.1}
{"bond": "C-C", "radicals_formed": "[CH]=C(C)COC + [CH2]N", "bond_dissociation_enthalpy_kj_per_mol": 388.0}
{"bond": "C-N", "radicals_formed": "[CH2]C=C(C)COC + [NH2]", "bond_dissociation_enthalpy_kj_per_mol": 290.9}
{"bond": "C-H", "radicals_formed": "[CH2]OCC(C)=CCN + [H]", "bond_dissociation_enthalpy_kj_per_mol": 401.7}
{"bond": "C-H", "radicals_formed": "CO[CH]C(C)=CCN + [H]", "bond_dissociation_enthalpy_kj_per_mol": 344.1}
{"bond": "C-H", "radicals_formed": "[CH2]C(=CCN)COC + [H]", "bond_dissociation_enthalpy_kj_per_mol": 369.8}
{"bond": "C-H", "radicals_formed": "COCC(C)=[C]CN + [H]", "bond_dissociation_enthalpy_kj_per_mol": 453.7}
{"bond": "N-H", "radicals_formed": "COCC(C)=CC[NH] + [H]", "bond_dissociation_enthalpy_kj_per_mol": 419.3}

## COCC(C)=C[Si](C)(C)C

{"bond": "C-O", "radicals_formed": "[CH3] + CC(=C[Si](C)(C)C)C[O]", "bond_dissociation_enthalpy_kj_per_mol": 349.8}
{"bond": "C-C", "radicals_formed": "[CH2]OC + C[C]=C[Si](C)(C)C", "bond_dissociation_enthalpy_kj_per_mol": 383.1}
{"bond": "C-C", "radicals_formed": "COC[C]=C[Si](C)(C)C + [CH3]", "bond_dissociation_enthalpy_kj_per_mol": 405.0}
{"bond": "C-Si", "radicals_formed": "[CH]=C(C)COC + C[Si](C)C", "bond_dissociation_enthalpy_kj_per_mol": 424.1}
{"bond": "C-Si", "radicals_formed": "COCC(C)=C[Si](C)C + [CH3]", "bond_dissociation_enthalpy_kj_per_mol": 380.0}
{"bond": "C-H", "radicals_formed": "[CH2]OCC(C)=C[Si](C)(C)C + [H]", "bond_dissociation_enthalpy_kj_per_mol": 402.1}
{"bond": "C-H", "radicals_formed": "CO[CH]C(C)=C[Si](C)(C)C + [H]", "bond_dissociation_enthalpy_kj_per_mol": 339.1}
{"bond": "C-H", "radicals_formed": "[CH2]C(=C[Si](C)(C)C)COC + [H]", "bond_dissociation_enthalpy_kj_per_mol": 362.2}
{"bond": "C-H", "radicals_formed": "COCC(C)=[C][Si](C)(C)C + [H]", "bond_dissociation_enthalpy_kj_per_mol": 425.1}
{"bond": "C-H", "radicals_formed": "[CH2][Si](C)(C)C=C(C)COC + [H]", "bond_dissociation_enthalpy_kj_per_mol": 422.3}